Reaction enthalpies from bond strengths (calculated, gas phase, 298.15 K, bond dissociation enthalpies in kJ/mol, ±2 kJ/mol):

CCCCC(F)Br + OO -> CCCO + OCC(F)Br
Broken: C-C in CCCCC(F)Br 372.0, O-O in OO 209.5
Formed: C-O in CCCO 393.4, C-O in OCC(F)Br 391.7
ΔH = 581.5 - 785.1 = -203.6 kJ/mol